Geometry and vibrations (calculated, isolated molecules, Å, at the energy minimum):

NC[C@]12CC[C@H](CCCc3ccncc3)CC[C@H]1CCOC2, C19H30N2O

52
C19H30N2O
C 3.1696 -3.9615 -0.1037
H -0.5573 -0.3040 -0.7040
C -0.2852 1.9198 1.0208
H -0.1675 -2.0297 1.7541
H 3.3585 -0.9007 0.7695
H 2.7487 -3.0434 -1.9738
C -2.0132 3.7189 1.5166
H 3.4827 -3.6875 0.9131
H 2.0647 -1.5544 1.7393
H 0.4406 2.5667 1.5254
H 0.0845 -4.6292 0.6582
N -1.2864 -3.8364 -1.3841
H 0.6683 -3.7063 -2.0485
H 3.8935 -2.1423 -0.9948
C -2.0335 4.2463 0.1096
H -0.2659 5.4616 0.2828
C -0.0432 -3.0762 -1.5176
C 2.9692 -2.7228 -0.9545
C 2.2733 -1.0225 0.8074
C -0.7077 -0.4920 0.3647
H -0.2453 2.1881 -0.0398
C 0.1642 0.4663 1.1799
H -1.7539 -0.2599 0.5671
C -1.1094 5.5441 -1.6893
H -2.0858 -3.2215 -1.3272
H -3.7432 4.0291 -2.8063
H -1.4273 -4.4215 -2.1943
H -2.4322 1.6729 1.0241
N -2.0482 5.1651 -2.5583
H 1.5867 -1.1229 -1.2019
C 1.8321 -1.8439 -0.4145
C 0.5695 -2.6984 -0.1576
H 3.9283 -4.6152 -0.5291
H -0.3570 6.2235 -2.0695
C 0.9525 -3.9760 0.5938
H 1.2769 -3.7171 1.6112
C -3.0193 3.8513 -0.7935
H -0.1675 -2.1609 -2.1086
H -1.2857 4.2833 2.1029
C -1.0596 5.1173 -0.3668
H -1.3996 -2.5277 0.6402
O 1.9749 -4.7183 -0.0430
H 0.0395 0.1889 2.2347
C 1.6534 0.3744 0.8453
C -0.4663 -1.9664 0.7035
H 2.1959 0.9871 1.5704
H -3.8113 3.1797 -0.4887
H 1.8174 0.8433 -0.1319
H -1.7285 1.8940 2.6145
C -1.6702 2.2270 1.5752
H -2.9915 3.8806 1.9733
C -2.9833 4.3291 -2.0961

Vibrational wavenumbers, cm⁻¹: 10, 22, 29, 53, 72, 100, 119, 141, 164, 170, 185, 194, 208, 226, 264, 273, 296, 315, 337, 356, 364, 386, 390, 412, 420, 433, 452, 502, 510, 515, 560, 580, 598, 639, 678, 744, 748, 765, 783, 802, 821, 828, 842, 859, 875, 883, 887, 903, 925, 926, 952, 968, 979, 986, 1004, 1009, 1013, 1022, 1040, 1054, 1065, 1082, 1084, 1091, 1095, 1102, 1108, 1112, 1120, 1135, 1142, 1154, 1182, 1197, 1210, 1225, 1236, 1246, 1248, 1256, 1270, 1271, 1273, 1291, 1299, 1307, 1323, 1329, 1344, 1350, 1354, 1358, 1364, 1368, 1379, 1380, 1393, 1398, 1401, 1403, 1410, 1416, 1422, 1424, 1446, 1481, 1487, 1491, 1493, 1495, 1496, 1497, 1502, 1503, 1511, 1520, 1532, 1610, 1649, 1666, 2972, 2976, 2981, 2984, 2998, 3003, 3005, 3017, 3023, 3027, 3030, 3038, 3039, 3045, 3053, 3065, 3070, 3076, 3082, 3082, 3091, 3103, 3105, 3113, 3167, 3168, 3185, 3189, 3523, 3608
Zero-point energy: 1235 kJ/mol
Entropy at 298.15 K (vibrations below 60 cm^-1 counted as 60): 615.9 J/(mol K)
Rotational constants (GHz): 0.573, 0.111, 0.108

NC[C@]12CC[C@@H](CCCc3ccncc3)CC[C@@H]1CCOC2, C19H30N2O

52
C19H30N2O
H 0.5232 -2.1541 -1.4284
C 0.8205 0.7989 3.3682
H 0.2834 0.7660 -3.6896
C 2.2263 2.2052 -1.5616
H -1.2989 -0.5338 4.1595
H 0.3686 1.0577 0.0826
C -2.6134 0.5449 -0.7539
H -0.0179 -1.1631 -4.8351
H 2.6537 2.0318 -0.5647
C 2.0211 1.3615 2.9492
H -3.4897 1.0362 -0.3223
H -0.5569 -2.0156 -3.5662
H -1.2698 0.1901 -3.1019
H 2.7439 3.0468 -2.0182
H -2.9080 0.2508 -1.7637
H 0.4721 -1.2346 0.0534
H -1.4952 -2.6866 -0.3280
H -0.8386 -2.3261 1.7344
C -0.6950 -1.2221 3.5653
H 2.2094 -0.9122 -2.4480
C 0.7372 2.4573 -1.4601
H -0.5151 -2.1086 4.1755
C 1.6649 -1.3054 2.6746
C 0.3780 -0.0441 -1.7156
C 0.0160 -1.3182 -0.9379
C 0.6170 -0.5702 3.2262
H 2.3286 -0.2268 -0.8066
H 2.1862 2.4268 3.0505
C -0.0113 1.2275 -0.9321
H 0.5473 3.3059 -0.7973
H -0.8878 0.1934 1.3261
N 3.0202 0.6634 2.4051
C -2.3290 -0.7339 0.0341
H 1.5777 -2.3756 2.5384
H -1.5835 2.2558 0.0458
C -1.4544 -1.6929 -0.7804
C 2.8276 -0.6538 2.2846
H 0.3555 2.7292 -2.4473
H 0.0479 1.4285 3.7893
O 2.4772 1.0822 -2.3853
H -3.2920 -1.2411 0.1633
C -0.2003 -0.0382 -3.1355
H 3.6451 -1.2139 1.8480
H -1.7450 2.2487 -1.6824
C -1.4564 -1.6211 2.2941
N 0.0916 -1.2896 -3.8392
C -1.7857 -0.4142 1.4258
C 1.9129 -0.0796 -1.8137
H -2.3700 -2.1538 2.5674
H -2.5148 0.2140 1.9488
C -1.5037 1.6067 -0.8306
H -1.9210 -1.8004 -1.7648

Vibrational wavenumbers, cm⁻¹: 16, 27, 48, 64, 76, 113, 122, 148, 176, 184, 200, 207, 215, 237, 257, 263, 304, 334, 342, 349, 358, 384, 387, 406, 415, 452, 466, 496, 506, 538, 556, 586, 620, 675, 678, 694, 746, 762, 773, 781, 806, 830, 839, 866, 872, 882, 888, 907, 927, 930, 951, 973, 979, 990, 1002, 1003, 1008, 1010, 1027, 1046, 1052, 1075, 1087, 1090, 1091, 1104, 1115, 1123, 1133, 1146, 1156, 1169, 1186, 1208, 1210, 1224, 1235, 1244, 1245, 1256, 1266, 1274, 1275, 1295, 1306, 1319, 1331, 1339, 1345, 1354, 1358, 1372, 1375, 1377, 1382, 1385, 1392, 1397, 1402, 1409, 1412, 1421, 1428, 1436, 1445, 1481, 1483, 1489, 1492, 1494, 1495, 1500, 1505, 1509, 1512, 1518, 1531, 1608, 1647, 1661, 2968, 2979, 2994, 2994, 3012, 3014, 3017, 3017, 3018, 3024, 3029, 3035, 3040, 3045, 3054, 3058, 3066, 3071, 3077, 3091, 3091, 3101, 3113, 3116, 3166, 3167, 3184, 3188, 3513, 3599
Zero-point energy: 1236 kJ/mol
Entropy at 298.15 K (vibrations below 60 cm^-1 counted as 60): 606.2 J/(mol K)
Rotational constants (GHz): 0.374, 0.251, 0.195

NC[C@]12CC[C@H](/N=C\[C@H]3NCCc4[nH]cnc43)N[C@H]1CC2, C15H24N6

45
C15H24N6
C 0.7336 -1.8903 -1.2390
N -0.8533 -0.2875 4.6613
C -2.2491 -0.7858 0.3913
C -1.7972 0.1574 3.7648
N -1.5156 -1.3450 -0.4808
H 0.7490 -2.7344 -0.5480
H 1.8165 2.6884 -1.0708
H 0.2611 -0.4658 0.2663
C -3.1621 0.6771 4.0331
H 3.1289 1.0184 -4.7536
C 1.9060 1.6046 -1.0983
H 2.5124 -1.0223 -0.4428
H 2.1608 0.1442 -5.7118
H -3.1279 1.7051 4.4045
N 0.0493 -0.5136 2.6487
H -4.8486 1.1790 2.7629
H 1.8405 1.2146 -0.0832
H 0.3094 -2.2473 -2.1813
C 2.2992 -0.5984 -3.8124
C 2.1375 -1.3246 -1.4243
C 0.2321 -0.6791 3.9362
H -3.6848 0.0768 4.7816
H 3.2159 -1.1989 -3.8854
C -0.1722 -0.8053 -0.6781
H -4.1746 -0.4189 2.4880
C 0.9743 0.8445 -2.0604
H 3.9680 0.6724 -1.2899
H 1.4666 -1.2673 -4.0441
C -3.9160 0.6208 2.6950
C -1.2207 0.0153 2.5366
N -0.2943 0.3491 -1.5666
H -0.9471 -0.3301 5.6592
C 2.1530 -0.1238 -2.3759
N 2.2588 0.5038 -4.7726
C 3.1010 0.9913 -1.8670
H 3.4257 1.6542 -2.6687
C -1.9146 0.4114 1.2659
H -0.8863 0.0790 -2.3445
H 2.8242 -2.0910 -1.7937
N -3.1647 1.1310 1.5536
H 0.7834 1.4548 -2.9415
H -2.9568 2.1109 1.6909
H -1.2830 1.0772 0.6778
H 1.1196 -1.0741 4.3991
H -3.2579 -1.1777 0.5178

Vibrational wavenumbers, cm⁻¹: 21, 26, 43, 77, 82, 109, 131, 181, 184, 190, 211, 227, 256, 260, 285, 319, 335, 361, 379, 399, 420, 471, 486, 498, 502, 512, 527, 574, 603, 619, 656, 684, 692, 709, 713, 756, 780, 787, 804, 822, 842, 869, 878, 885, 903, 931, 939, 946, 952, 964, 982, 996, 1013, 1019, 1038, 1055, 1084, 1092, 1104, 1108, 1123, 1138, 1157, 1165, 1171, 1189, 1200, 1209, 1213, 1230, 1233, 1243, 1254, 1254, 1270, 1276, 1278, 1322, 1327, 1333, 1340, 1351, 1366, 1370, 1374, 1386, 1404, 1413, 1420, 1425, 1442, 1476, 1478, 1484, 1487, 1490, 1495, 1497, 1499, 1503, 1512, 1524, 1647, 1660, 1705, 2964, 3019, 3019, 3028, 3046, 3048, 3053, 3055, 3060, 3064, 3067, 3079, 3087, 3092, 3095, 3104, 3108, 3127, 3261, 3499, 3512, 3536, 3595, 3673
Zero-point energy: 1040 kJ/mol
Entropy at 298.15 K (vibrations below 60 cm^-1 counted as 60): 577.2 J/(mol K)
Rotational constants (GHz): 0.706, 0.160, 0.150

NC[C@]12CC[C@H]1N[C@@H](/N=C\[C@H]1NCCc3[nH]cnc31)CC2, C15H24N6

45
C15H24N6
N -1.6173 -0.7665 3.2447
N 3.5224 1.7534 -3.4355
C 1.1511 3.5592 -0.6724
H -0.3582 -5.3176 2.3431
H -0.0162 3.3882 -2.5334
H -0.9318 2.3554 -0.3502
C -0.6803 0.4950 -2.2236
H -1.0725 -3.1146 4.6377
H 3.2782 2.6273 -3.8838
C -0.6928 -2.2665 1.6365
H 1.7919 1.5954 0.2500
H 3.1239 1.0168 -4.0026
H -2.0545 0.1331 3.3902
H 0.7577 -4.6802 0.1614
N -0.3606 -4.3892 1.9633
H 0.7485 0.9445 -3.7828
H -1.3491 1.3104 -2.5126
H -0.3030 -0.1749 1.7523
H -2.9355 -1.5716 4.6263
N 0.0397 -2.7181 0.5602
C -1.1437 -0.8598 1.8576
C -0.9575 -3.2772 2.5108
C 1.0806 2.0353 -0.4541
C -2.5158 -1.8417 3.6589
N -0.2712 1.6359 -0.0748
H 3.4661 2.4877 -1.5016
C -2.2158 -0.4528 0.8583
H 1.6408 3.9145 -2.8568
H 0.3739 4.1415 -0.1793
C 2.9742 1.7060 -2.0846
C 0.2205 -3.9956 0.7942
H 2.1199 3.9742 -0.4051
H -0.0076 -0.4006 -0.4013
H -3.3514 -1.9984 2.9636
H -2.4259 -3.9860 3.9051
H 1.3089 -0.1968 -2.5704
C -1.7348 -3.1514 3.7706
N -2.0654 0.1174 -0.2666
H -1.0829 -0.4203 -2.6593
C 1.0167 3.3143 -2.1943
C 1.4573 1.8471 -1.9587
C 0.7439 0.7318 -2.7108
H -3.2416 -0.6492 1.1747
C -0.6987 0.3914 -0.7080
H 3.2680 0.7531 -1.6372

Vibrational wavenumbers, cm⁻¹: 22, 25, 43, 75, 90, 121, 130, 163, 184, 205, 221, 236, 257, 267, 294, 331, 341, 365, 377, 388, 417, 457, 466, 484, 502, 508, 518, 581, 618, 623, 633, 656, 686, 714, 724, 749, 781, 815, 823, 844, 862, 869, 895, 899, 919, 931, 945, 948, 951, 963, 966, 998, 1022, 1029, 1040, 1055, 1071, 1090, 1102, 1110, 1115, 1147, 1158, 1160, 1173, 1176, 1200, 1204, 1219, 1230, 1243, 1246, 1250, 1263, 1273, 1281, 1285, 1314, 1327, 1329, 1334, 1353, 1357, 1373, 1380, 1393, 1402, 1405, 1406, 1413, 1430, 1471, 1477, 1482, 1486, 1489, 1493, 1495, 1500, 1508, 1509, 1530, 1657, 1664, 1700, 2968, 3001, 3023, 3025, 3030, 3034, 3035, 3052, 3054, 3068, 3074, 3074, 3079, 3087, 3088, 3098, 3102, 3130, 3262, 3486, 3498, 3544, 3584, 3674
Zero-point energy: 1039 kJ/mol
Entropy at 298.15 K (vibrations below 60 cm^-1 counted as 60): 575.8 J/(mol K)
Rotational constants (GHz): 0.641, 0.161, 0.145